Isomers (computed, isolated molecules, 298.15 K, ±0.3 kcal/mol)

**C8H16N2O3S**

isomer,enthalpy above the lowest of these (kcal/mol)
C[C@@H]1C[C@H]2NCC[C@@]2(CS(N)(=O)=O)O1,0.0
C[C@@H]1C[C@@H]2NCC[C@]2(CS(N)(=O)=O)O1,0.3
C[C@@H]1C[C@H]2NCC[C@]2(CS(N)(=O)=O)O1,16.4
C[C@@H]1C[C@@H]2NCC[C@@]2(CS(N)(=O)=O)O1,18.0

**C12H15F3O5**

isomer,enthalpy above the lowest of these (kcal/mol)
OC[C@@H]1CCO[C@@H]1C#C[C@@H]1C[C@@H](OC(F)(F)F)[C@H](O)O1,0.0
OC[C@@H]1CCO[C@@H]1C#C[C@H]1C[C@@H](OC(F)(F)F)[C@H](O)O1,3.0
OC[C@@H]1CCO[C@@H]1C#C[C@@H]1C[C@H](OC(F)(F)F)[C@@H](O)O1,4.2
OC[C@@H]1CCO[C@@H]1C#C[C@H]1C[C@@H](OC(F)(F)F)[C@@H](O)O1,4.7

**C10H17NO**

isomer,enthalpy above the lowest of these (kcal/mol)
C1CC[C@@H]2N[C@@H]3OCC[C@@H]3[C@H]2C1,0.0
C1CC[C@@H]2N[C@@H]3OCC[C@@H]3[C@@H]2C1,2.4
C1CC[C@@H]2N[C@@H]3OCC[C@H]3[C@@H]2C1,15.5
C1CC[C@@H]2N[C@H]3OCC[C@@H]3[C@@H]2C1,17.7

**C8H13BO2S**

isomer,enthalpy above the lowest of these (kcal/mol)
C#C[C@@H]1CC[C@H](B(O)OCC)S1,0.0
C#C[C@@H]1CC[C@@H](B(O)OCC)S1,0.5

**C10H11N5OS**

isomer,enthalpy above the lowest of these (kcal/mol)
Cc1nnsc1OCC/N=C/c1cnccn1,0.0
Cc1nnsc1OCC/N=C\c1cnccn1,5.8

**C12H10N2O3**

isomer,enthalpy above the lowest of these (kcal/mol)
COc1ccc([C@@H]2C(=O)NC(=O)[C@H]2C#N)cc1,0.0
COc1ccc([C@@H]2C(=O)NC(=O)[C@@H]2C#N)cc1,1.2